Reaction enthalpies from bond strengths, calculated (gas phase, 298.15 K, bond dissociation enthalpies in kJ/mol, ±2 kJ/mol)

CC(=O)C1CCCC(Cl)C1 + bromine, BrBr -> CC(=O)C1CCCC(Cl)(Br)C1 + hydrogen bromide, Br; broken C-H in CC(=O)C1CCCC(Cl)C1 405, Br-Br in bromine, BrBr 192; formed C-Br in CC(=O)C1CCCC(Cl)(Br)C1 276, H-Br in hydrogen bromide, Br 365; ΔH 597 - 641 = -44 kJ/mol

CC(=O)C1CCCC(S)C1 + chloromethane, CCl -> methane, C + CC(=O)C1CCC(Cl)C(S)C1; broken H-C in CC(=O)C1CCCC(S)C1 412, C-Cl in chloromethane, CCl 350; formed H-C in methane, C 438, C-Cl in CC(=O)C1CCC(Cl)C(S)C1 353; ΔH 762 - 791 = -29 kJ/mol

CC(=O)NC1CCCC(C#N)C1 + chloromethane, CCl -> N-methylacetamide, CNC(C)=O + N#CC1CCCC(Cl)C1; broken N-C in CC(=O)NC1CCCC(C#N)C1 403, C-Cl in chloromethane, CCl 350; formed N-C in N-methylacetamide, CNC(C)=O 394, C-Cl in N#CC1CCCC(Cl)C1 357; ΔH 753 - 751 = 2 kJ/mol